## Calculated conformers of O=C1NC(=O)[C@H](Cc2ccccc2)[C@H]1S (isolated molecules, atoms numbered as in the SMILES, hydrogens last, ±0.1 kcal/mol)

| conformer | shape | relative energy (kcal/mol) |
| --- | --- | --- |
| 1 | C4-C6-C7-C8 -68°; C6-C7-C8-C9 -97°; C6-C14-S15-H26 165° | 0.00 |
| 2 | C4-C6-C7-C8 179°; C6-C7-C8-C9 -72°; C6-C14-S15-H26 165° | 1.05 |
| 3 | C4-C6-C7-C8 -69°; C6-C7-C8-C9 -97°; C6-C14-S15-H26 63° | 1.26 |
| 4 | C4-C6-C7-C8 179°; C6-C7-C8-C9 -75°; C6-C14-S15-H26 -58° | 1.39 |